## Conformers (calculated, gas phase, atoms numbered as in the SMILES, hydrogens last, from a machine-learned potential, ±0.1 kcal/mol)

### COC(=O)C[C@@H](CO)CCC(C)C

conformer,shape,relative energy (kcal/mol)
1,C1-O2-C3-O4 1°; O2-C3-C5-C6 91°; C3-C5-C6-C7 47°; C5-C6-C7-O8 51°; C6-C7-O8-H22 -80°; hydrogen bond O8-H···O4 2.12 Å,0.00
2,C1-O2-C3-O4 -2°; O2-C3-C5-C6 162°; C3-C5-C6-C7 168°; C5-C6-C7-O8 -58°; C6-C7-O8-H22 -175°,1.18
3,C1-O2-C3-O4 0°; O2-C3-C5-C6 -171°; C3-C5-C6-C7 70°; C5-C6-C7-O8 67°; C6-C7-O8-H22 -173°,1.57
4,C1-O2-C3-O4 1°; O2-C3-C5-C6 -166°; C3-C5-C6-C7 67°; C5-C6-C7-O8 66°; C6-C7-O8-H22 -172°,2.25
5,C1-O2-C3-O4 1°; O2-C3-C5-C6 112°; C3-C5-C6-C7 178°; C5-C6-C7-O8 -180°; C6-C7-O8-H22 63°,2.29

### COC(=O)CC[C@@H](CC(C)(C)C)SC

conformer,shape,relative energy (kcal/mol)
1,C1-O2-C3-O4 1°; O2-C3-C5-C6 -166°; C3-C5-C6-C7 67°; C5-C6-C7-C8 71°; C6-C7-C8-C9 -136°,0.00
2,C1-O2-C3-O4 -1°; O2-C3-C5-C6 169°; C3-C5-C6-C7 -64°; C5-C6-C7-C8 -179°; C6-C7-C8-C9 -137°,0.61
3,C1-O2-C3-O4 0°; O2-C3-C5-C6 172°; C3-C5-C6-C7 -67°; C5-C6-C7-C8 174°; C6-C7-C8-C9 -172°,0.78
4,C1-O2-C3-O4 0°; O2-C3-C5-C6 172°; C3-C5-C6-C7 -180°; C5-C6-C7-C8 -58°; C6-C7-C8-C9 -63°,2.00
5,C1-O2-C3-O4 0°; O2-C3-C5-C6 -66°; C3-C5-C6-C7 178°; C5-C6-C7-C8 178°; C6-C7-C8-C9 -138°,2.08

### COC(=O)CC[C@@H](CC(C)C)C(C)=O

conformer,shape,relative energy (kcal/mol)
1,C1-O2-C3-O4 -1°; O2-C3-C5-C6 132°; C3-C5-C6-C7 -63°; C5-C6-C7-C8 178°; C6-C7-C8-C9 -178°,0.00
2,C1-O2-C3-O4 4°; O2-C3-C5-C6 143°; C3-C5-C6-C7 -73°; C5-C6-C7-C8 -58°; C6-C7-C8-C9 -54°,0.41
3,C1-O2-C3-O4 0°; O2-C3-C5-C6 62°; C3-C5-C6-C7 52°; C5-C6-C7-C8 62°; C6-C7-C8-C9 -177°,0.94
4,C1-O2-C3-O4 1°; O2-C3-C5-C6 -173°; C3-C5-C6-C7 -175°; C5-C6-C7-C8 -57°; C6-C7-C8-C9 -171°,1.07
5,C1-O2-C3-O4 0°; O2-C3-C5-C6 173°; C3-C5-C6-C7 172°; C5-C6-C7-C8 65°; C6-C7-C8-C9 180°,1.47

### COC(=O)CC[C@@H](CS(C)(=O)=O)N(C)C

conformer,shape,relative energy (kcal/mol)
1,C1-O2-C3-O4 -1°; O2-C3-C5-C6 165°; C3-C5-C6-C7 168°; C5-C6-C7-C8 174°; C6-C7-C8-S9 -93°,0.00
2,C1-O2-C3-O4 -1°; O2-C3-C5-C6 157°; C3-C5-C6-C7 -62°; C5-C6-C7-C8 176°; C6-C7-C8-S9 -168°,0.32
3,C1-O2-C3-O4 -4°; O2-C3-C5-C6 -54°; C3-C5-C6-C7 -58°; C5-C6-C7-C8 165°; C6-C7-C8-S9 -77°,0.47
4,C1-O2-C3-O4 0°; O2-C3-C5-C6 89°; C3-C5-C6-C7 177°; C5-C6-C7-C8 74°; C6-C7-C8-S9 -165°,0.53
5,C1-O2-C3-O4 5°; O2-C3-C5-C6 176°; C3-C5-C6-C7 -84°; C5-C6-C7-C8 71°; C6-C7-C8-S9 -108°,0.84

### COC(=O)CC[C@@H](F)CBr

conformer,shape,relative energy (kcal/mol)
1,C1-O2-C3-O4 0°; O2-C3-C5-C6 -177°; C3-C5-C6-C7 70°; C5-C6-C7-F8 61°; C6-C7-C9-Br10 -57°,0.00
2,C1-O2-C3-O4 0°; O2-C3-C5-C6 -173°; C3-C5-C6-C7 70°; C5-C6-C7-F8 60°; C6-C7-C9-Br10 176°,0.36
3,C1-O2-C3-O4 0°; O2-C3-C5-C6 180°; C3-C5-C6-C7 -178°; C5-C6-C7-F8 62°; C6-C7-C9-Br10 72°,0.53
4,C1-O2-C3-O4 -1°; O2-C3-C5-C6 174°; C3-C5-C6-C7 171°; C5-C6-C7-F8 -65°; C6-C7-C9-Br10 63°,0.88
5,C1-O2-C3-O4 0°; O2-C3-C5-C6 177°; C3-C5-C6-C7 177°; C5-C6-C7-F8 58°; C6-C7-C9-Br10 175°,1.10

### CO[C@@H](CCC(F)(F)F)COC(C)=O

conformer,shape,relative energy (kcal/mol)
1,C1-O2-C3-C4 163°; O2-C3-C4-C5 -59°; C3-C4-C5-C6 -179°; C4-C5-C6-F7 180°; O2-C3-C10-O11 -62°,0.00
2,C1-O2-C3-C4 153°; O2-C3-C4-C5 -65°; C3-C4-C5-C6 -179°; C4-C5-C6-F7 61°; O2-C3-C10-O11 171°,0.36
3,C1-O2-C3-C4 158°; O2-C3-C4-C5 -61°; C3-C4-C5-C6 -177°; C4-C5-C6-F7 -59°; O2-C3-C10-O11 175°,1.14
4,C1-O2-C3-C4 163°; O2-C3-C4-C5 179°; C3-C4-C5-C6 172°; C4-C5-C6-F7 179°; O2-C3-C10-O11 -65°,1.31
5,C1-O2-C3-C4 71°; O2-C3-C4-C5 57°; C3-C4-C5-C6 -172°; C4-C5-C6-F7 -60°; O2-C3-C10-O11 -177°,1.37